# Bonds broken and formed (calculated, isolated molecules, 298.15 K, bond dissociation enthalpies in kcal/mol, machine-learned potential, ±0.5 kcal/mol)

C=CCCC=O + Br -> C=CCBr + CC=O: ΔH 4.0 kcal/mol
  broken: C-C in C=CCCC=O 68.2, Br-H in Br 87.2
  formed: C-Br in C=CCBr 56.1, C-H in CC=O 95.3

C=CCCCC(=O)OC + OO -> COC(=O)CCCC=CO + O: ΔH -68.2 kcal/mol
  broken: C-H in C=CCCCC(=O)OC 111.2, O-O in OO 50.1
  formed: C-O in COC(=O)CCCC=CO 110.9, H-O in O 118.6

C=CCCCC(C)C + C -> C=CCCC(C)C(C)C + [H][H]: ΔH 12.6 kcal/mol
  broken: C-H in C=CCCCC(C)C 99.1, C-H in C 104.7
  formed: C-C in C=CCCC(C)C(C)C 87.1, H-H in [H][H] 104.1

C=CCCCC(F)(F)F + [H][H] -> CCCC(F)(F)F + C=C: ΔH -7.5 kcal/mol
  broken: C-C in C=CCCCC(F)(F)F 100.7, H-H in [H][H] 104.1
  formed: C-H in CCCC(F)(F)F 101.8, C-H in C=C 110.5

C=CCCCC=C + Cl -> C=CCCCCl + C=C: ΔH 7.6 kcal/mol
  broken: C-C in C=CCCCC=C 100.7, Cl-H in Cl 103.0
  formed: C-Cl in C=CCCCCl 85.6, C-H in C=C 110.5

C=CCCCCC + F -> C=CCF + CCCC: ΔH 12.1 kcal/mol
  broken: C-C in C=CCCCCC 74.4, F-H in F 136.3
  formed: C-F in C=CCF 97.3, C-H in CCCC 101.3

C=CCCCCC=C + ClCl -> C=CCCCC(Cl)C=C + Cl: ΔH -31.1 kcal/mol
  broken: C-H in C=CCCCCC=C 85.2, Cl-Cl in ClCl 57.8
  formed: C-Cl in C=CCCCC(Cl)C=C 71.1, H-Cl in Cl 103.0

C=CCCCCO + ClCl -> Cl + C=CCC(Cl)CCO: ΔH -32.4 kcal/mol
  broken: H-C in C=CCCCCO 99.0, Cl-Cl in ClCl 57.8
  formed: H-Cl in Cl 103.0, C-Cl in C=CCC(Cl)CCO 86.2